# Calculated geometry (isolated molecules, Å, at the energy minimum)

## CC(=O)NCN(C)/C=C\c1ccc([N+](=O)[O-])cc1, C12H15N3O3

Rotational constants (GHz): 0.777, 0.221, 0.204

33
CC(=O)NCN(C)/C=C\c1ccc([N+](=O)[O-])cc1 C12H15N3O3
C -0.2669 -0.5078 -1.8420
C -0.2483 -3.7393 0.0201
H -2.3949 -0.2535 -0.1744
C -0.0922 1.9209 -1.3728
H -3.1514 1.8164 0.9827
C 2.2824 -1.2028 0.8955
H 3.0465 0.7846 0.4515
C -2.2895 1.8221 0.3340
N -0.4059 -2.2973 -0.1355
H -0.0250 4.0255 -0.9039
C -1.6094 3.0092 0.1107
O -1.4611 5.2639 0.5503
C -0.1255 -1.5218 1.0657
H 0.7563 1.9583 -2.0430
H 0.7820 -3.9995 0.2655
N -2.0640 4.2260 0.7849
H -0.9661 -0.8842 1.3339
C -0.5184 3.0797 -0.7451
C -0.7311 0.6893 -1.1503
N 1.0320 -0.6705 0.9812
H -0.5495 -4.2322 -0.9001
H 4.0504 -0.5782 -0.0942
O -3.0188 4.1323 1.5436
H 3.9859 -0.1657 1.6146
C 3.4018 -0.2137 0.6976
H 0.0629 -2.5388 -2.1186
H 0.8969 0.2911 0.7213
H -0.9055 -4.0915 0.8134
H 0.0681 -0.3653 -2.8608
C -1.8477 0.6704 -0.3007
C -0.2092 -1.7840 -1.3907
H 0.0355 -2.2430 1.8629
O 2.4794 -2.4007 1.0026

## SC/C=C\C1CCC1, C7H12S

Rotational constants (GHz): 4.135, 0.686, 0.648

20
SC/C=C\C1CCC1 C7H12S
H -1.9789 -0.1446 -2.9449
H -2.0624 -0.1193 -1.1892
H 1.7201 -1.0100 2.9988
C 0.6163 0.1996 -0.9661
H 0.0989 1.2646 2.0532
H 0.3602 -2.4878 0.8394
S -2.4302 2.0318 -2.2167
C -1.6509 0.3911 -2.0543
C 0.8752 -1.5378 0.9624
C -0.1633 0.4827 -2.0159
C 0.8630 -0.8588 2.3478
H -0.8837 -0.3679 0.4603
H 1.8922 -1.6301 0.5801
H -0.0469 -1.0982 2.8957
H -1.8479 2.5668 -1.1381
H 0.3015 0.8419 -2.9262
C 0.1986 -0.2690 0.3805
H 1.7157 0.9209 1.4049
C 0.7348 0.4957 1.6199
H 1.6878 0.3284 -1.0916